Relaxed molecules, computed positions (Å). Atoms in no particular order

atom x y z
H1 -1.022 0.739 4.267
H2 -0.705 0.472 1.833
H3 -1.464 0.104 -4.961
H4 2.048 -0.863 -1.988
F5 0.746 0.153 6.049
H6 -0.313 0.100 -0.221
C7 1.303 -0.299 1.995
H8 -1.548 0.442 -1.917
H9 2.538 -0.852 0.310
C10 2.314 -0.633 2.901
H11 2.914 -0.748 4.976
C12 2.138 -0.487 4.272
F13 -4.095 -0.057 -4.466
F14 -3.670 1.131 -2.718
C15 1.043 -0.493 -1.819
C16 -1.843 0.341 -3.976
H17 0.665 -0.529 -3.878
H18 3.253 -1.016 2.526
C19 0.256 -0.302 -2.901
C20 -3.243 0.843 -3.951
C21 -0.097 0.354 3.867
C22 0.096 0.199 2.503
C23 0.931 0.005 4.728
F24 -3.375 1.957 -4.686
C25 -1.106 0.187 -2.870
C26 1.549 -0.485 0.567
C27 0.683 -0.260 -0.440

Bonds of each atom but hydrogen, with their lengths:
F5: C23 1.342
C7: C10 1.398, C22 1.401, C26 1.461
C10: C7 1.398, C12 1.390, H18 1.081
C12: C10 1.390, H11 1.080, C23 1.381
F13: C20 1.342
F14: C20 1.336
C15: H4 1.084, C19 1.352, C27 1.444
C16: H3 1.082, C20 1.487, C25 1.338
C19: C15 1.352, H17 1.083, C25 1.447
C20: F13 1.342, F14 1.336, C16 1.487, F24 1.341
C21: H1 1.079, C22 1.386, C23 1.386
C22: H2 1.079, C7 1.401, C21 1.386
C23: F5 1.342, C12 1.381, C21 1.386
F24: C20 1.341
C25: H8 1.081, C16 1.338, C19 1.447
C26: C7 1.461, H9 1.086, C27 1.347
C27: H6 1.081, C15 1.444, C26 1.347

Double bonds: C15=C19, C16=C25, C26=C27
Aromatic bonds: C7:C10, C7:C22, C10:C12, C12:C23, C21:C22, C21:C23

C26=C27 E: C7 and C15 on opposite sides
C15=C19 Z: C27 and C25 on the same side
C25=C16 E: C19 and C20 on opposite sides

SMILES: Fc1ccc(/C=C/C=C\C=C\C(F)(F)F)cc1

Atoms in the order of the SMILES: F5, C23, C21, C22, C7, C26, C27, C15, C19, C25, C16, C20, F14, F24, F13, C10, C12

atom x y z
O1 -0.258 0.046 -0.941
H2 -0.364 -2.534 -0.537
H3 1.944 1.226 0.222
H4 -0.743 0.043 1.066
H5 0.465 2.160 0.356
C6 -1.301 0.838 -1.245
H7 1.342 -1.237 1.650
H8 -1.856 -0.308 -2.952
O9 -1.865 1.540 -0.444
O10 0.791 0.814 3.084
C11 -1.649 0.729 -2.700
C12 1.224 1.506 2.195
H13 -0.802 1.053 -3.302
H14 0.638 -3.401 0.623
H15 -2.513 1.348 -2.911
H16 -0.764 -2.494 1.181
H17 1.759 -1.270 -0.060
H18 1.839 2.393 2.429
C19 0.977 1.271 0.732
C20 0.924 -1.257 0.644
C21 0.153 0.031 0.445
C22 0.057 -2.494 0.465

Bonds of each atom but hydrogen, with their lengths:
O1: C6 1.344, C21 1.446
C6: O1 1.344, O9 1.205, C11 1.500
O9: C6 1.205
O10: C12 1.207
C11: C6 1.500, H8 1.087, H13 1.088, H15 1.084
C12: O10 1.207, H18 1.104, C19 1.502
C19: H3 1.094, H5 1.093, C12 1.502, C21 1.516
C20: H7 1.090, H17 1.092, C21 1.514, C22 1.521
C21: O1 1.446, H4 1.090, C19 1.516, C20 1.514
C22: H2 1.088, H14 1.089, H16 1.089, C20 1.521

Double bonds: C6=O9, O10=C12

C21 [C@@H]: H4, C19, O1 clockwise seen from C20

SMILES: CC[C@@H](CC=O)OC(C)=O

Atoms in the order of the SMILES: C22, C20, C21, C19, C12, O10, O1, C6, C11, O9